Vibrations of CC(C)[C@]12CC[C@H](/C=N/c3nnno3)C[C@H]1OCOC2, C13H20N4O3 (calculated, gas phase, harmonic)

Harmonic vibrations (cm^-1): 25, 34, 50, 62, 93, 105, 124, 152, 186, 190, 208, 220, 238, 264, 284, 305, 341, 380, 391, 406, 417, 427, 451, 463, 500, 515, 567, 594, 656, 685, 728, 735, 743, 768, 801, 835, 855, 876, 927, 934, 942, 958, 973, 980, 992, 994, 1003, 1034, 1046, 1053, 1070, 1078, 1096, 1112, 1122, 1134, 1160, 1165, 1177, 1190, 1201, 1208, 1251, 1269, 1276, 1301, 1317, 1319, 1331, 1355, 1356, 1358, 1365, 1382, 1395, 1402, 1409, 1413, 1414, 1426, 1429, 1432, 1445, 1479, 1488, 1495, 1501, 1502, 1511, 1518, 1527, 1537, 1560, 1699, 3009, 3015, 3015, 3022, 3030, 3033, 3040, 3042, 3051, 3063, 3067, 3070, 3077, 3090, 3103, 3105, 3112, 3119, 3120, 3131
Zero-point energy: 211.6 kcal/mol
Entropy at 298.15 K (vibrations below 60 cm^-1 counted as 60): 572.9 J/(mol K)
Rotational constants (GHz): 0.778, 0.148, 0.139